# Computed bond dissociation enthalpies (isolated molecules, 298.15 K, machine-learned potential, ±0.4 kcal/mol)

## C=CCSC=CCl

| bond | radicals formed | bond dissociation enthalpy (kcal/mol) |
| --- | --- | --- |
| C-H | [CH]=CCSC=CCl + hydrogen atom, [H] | 111.4 |
| C-H | C=CCSC=[C]Cl + hydrogen atom, [H] | 109.4 |
| C-H | C=[C]CSC=CCl + hydrogen atom, [H] | 107.8 |
| C-H | C=CCS[C]=CCl + hydrogen atom, [H] | 104.5 |
| C-Cl | [CH]=CSCC=C + chlorine atom, [Cl] | 95.5 |
| C-C | vinyl radical, [CH]=C + [CH2]SC=CCl | 94.5 |
| C-S | C=CC[S] + [CH]=CCl | 88.2 |
| C-H | C=C[CH]SC=CCl + hydrogen atom, [H] | 82.8 |
| C-S | allyl radical, [CH2]C=C + [S]C=CCl | 53.0 |

## C=CCSC=CF

| bond | radicals formed | bond dissociation enthalpy (kcal/mol) |
| --- | --- | --- |
| C-F | [CH]=CSCC=C + fluorine atom, [F] | 122.9 |
| C-H | C=CCSC=[C]F + hydrogen atom, [H] | 112.9 |
| C-H | [CH]=CCSC=CF + hydrogen atom, [H] | 111.4 |
| C-H | C=[C]CSC=CF + hydrogen atom, [H] | 108.0 |
| C-H | C=CCS[C]=CF + hydrogen atom, [H] | 104.6 |
| C-C | vinyl radical, [CH]=C + [CH2]SC=CF | 94.5 |
| C-S | C=CC[S] + [CH]=CF | 89.1 |
| C-H | C=C[CH]SC=CF + hydrogen atom, [H] | 83.2 |
| C-S | allyl radical, [CH2]C=C + FC=C[S] | 51.7 |

## C=CCSC=CN

| bond | radicals formed | bond dissociation enthalpy (kcal/mol) |
| --- | --- | --- |
| C-H | [CH]=CCSC=CN + hydrogen atom, [H] | 111.8 |
| C-H | C=[C]CSC=CN + hydrogen atom, [H] | 108.2 |
| C-H | C=CCSC=[C]N + hydrogen atom, [H] | 107.9 |
| C-H | C=CCS[C]=CN + hydrogen atom, [H] | 105.0 |
| C-N | [CH]=CSCC=C + amino radical, [NH2] | 104.3 |
| C-C | vinyl radical, [CH]=C + [CH2]SC=CN | 94.2 |
| C-S | C=CC[S] + [CH]=CN | 90.2 |
| N-H | C=CCSC=C[NH] + hydrogen atom, [H] | 85.2 |
| C-H | C=C[CH]SC=CN + hydrogen atom, [H] | 82.0 |
| C-S | allyl radical, [CH2]C=C + NC=C[S] | 43.6 |